Enthalpies of homolysis (computed, gas phase, 298.15 K, some bonds left out, ±0.5 kcal/mol):

CSCC=Cc1cccc(C=O)c1

bond: radicals formed | enthalpy of homolysis (kcal/mol)
- C-S: C[S] + [CH2]C=Cc1cccc(C=O)c1 | 55.3
- C-S: [CH3] (methyl radical) + O=Cc1cccc(C=CC[S])c1 | 75.1
- C-H: CS[CH]C=Cc1cccc(C=O)c1 + [H] (hydrogen atom) | 78.9
- C-H: CSCC=Cc1cccc([C]=O)c1 + [H] (hydrogen atom) | 91.0
- C-H: [CH2]SCC=Cc1cccc(C=O)c1 + [H] (hydrogen atom) | 94.2
- C-C: [CH2]SC + [CH]=Cc1cccc(C=O)c1 | 94.6
- C-C: CSCC=Cc1c[c]ccc1 + [CH]=O (formyl radical) | 99.0
- C-H: CSCC=[C]c1cccc(C=O)c1 + [H] (hydrogen atom) | 104.8
- C-H: CSC[C]=Cc1cccc(C=O)c1 + [H] (hydrogen atom) | 109.2
- C-H: CSCC=Cc1[c]ccc(C=O)c1 + [H] (hydrogen atom) | 112.3
- C-H: CSCC=Cc1c[c]cc(C=O)c1 + [H] (hydrogen atom) | 113.0
- C-H: CSCC=Cc1[c]c(C=O)ccc1 + [H] (hydrogen atom) | 113.0
- C-H: CSCC=Cc1cc[c]c(C=O)c1 + [H] (hydrogen atom) | 113.8
- C-C: [CH]=CCSC + O=Cc1c[c]ccc1 | 117.4

C#CC(N)C(=O)OCC=C

- C-N: C#C[CH]C(=O)OCC=C + [NH2] (amino radical) | 70.5
- C-H: C#C[C](N)C(=O)OCC=C + [H] (hydrogen atom) | 71.4
- C-C: C#C[CH]N + C=CCO[C]=O | 72.4
- C-H: C#CC(N)C(=O)O[CH]C=C + [H] (hydrogen atom) | 83.8
- C-C: C#CC(N)C(=O)O[CH2] + [CH]=C (vinyl radical) | 99.9
- C-O: C#CC(N)[C]=O + C=CC[O] | 100.0
- C-C: [C]#C + C=CCOC(=O)[CH]N | 101.8
- N-H: C#CC([NH])C(=O)OCC=C + [H] (hydrogen atom) | 102.9
- C-H: C#CC(N)C(=O)OC[C]=C + [H] (hydrogen atom) | 110.0
- C-H: [CH]=CCOC(=O)C(N)C#C + [H] (hydrogen atom) | 111.9
- C-H: [C]#CC(N)C(=O)OCC=C + [H] (hydrogen atom) | 133.0

C=Cc1cccc(C(F)F)c1

- C-H: C=Cc1cccc([C](F)F)c1 + [H] (hydrogen atom) | 93.6
- C-H: C=[C]c1cccc(C(F)F)c1 + [H] (hydrogen atom) | 103.4
- C-C: C=Cc1c[c]ccc1 + F[CH]F | 105.7
- C-F: C=Cc1cccc([CH]F)c1 + [F] (fluorine atom) | 107.6
- C-H: [CH]=Cc1cccc(C(F)F)c1 + [H] (hydrogen atom) | 110.8
- C-H: C=Cc1[c]ccc(C(F)F)c1 + [H] (hydrogen atom) | 112.5
- C-H: C=Cc1[c]c(C(F)F)ccc1 + [H] (hydrogen atom) | 112.7
- C-H: C=Cc1c[c]cc(C(F)F)c1 + [H] (hydrogen atom) | 113.0
- C-H: C=Cc1cc[c]c(C(F)F)c1 + [H] (hydrogen atom) | 113.6
- C-C: [CH]=C (vinyl radical) + FC(F)c1c[c]ccc1 | 116.2